Conformers, computed (gas phase, atoms numbered as in the SMILES, hydrogens last, ±0.4 kJ/mol)

CC#C[SiH2]OCF

conformer	shape	ΔE (kJ/mol)
1	C3-Si4-O5-C6 -41°; Si4-O5-C6-F7 -66°	0.00
2	C3-Si4-O5-C6 -87°; Si4-O5-C6-F7 67°	3.80
3	C3-Si4-O5-C6 155°; Si4-O5-C6-F7 66°	3.91
4	C3-Si4-O5-C6 58°; Si4-O5-C6-F7 173°	8.90
5	C3-Si4-O5-C6 180°; Si4-O5-C6-F7 -179°	14.07

C=C[C@@H]1C[C@@H]1CO

conformer	shape	ΔE (kJ/mol)
1	C1-C2-C3-C4 -153°; C4-C5-C6-O7 -146°; C5-C6-O7-H17 55°	0.00
2	C1-C2-C3-C4 -6°; C4-C5-C6-O7 -152°; C5-C6-O7-H17 63°	4.04
3	C1-C2-C3-C4 -22°; C4-C5-C6-O7 82°; C5-C6-O7-H17 -52°	7.55
4	C1-C2-C3-C4 -20°; C4-C5-C6-O7 80°; C5-C6-O7-H17 176°	10.96
5	C1-C2-C3-C4 129°; C4-C5-C6-O7 -24°; C5-C6-O7-H17 -68°	12.44

C=C[C@@H]1C[C@H]1CO

conformer	shape	ΔE (kJ/mol)
1	C1-C2-C3-C4 91°; C4-C5-C6-O7 154°; C5-C6-O7-H17 -51°	0.00
2	C1-C2-C3-C4 -18°; C4-C5-C6-O7 -83°; C5-C6-O7-H17 51°	0.29
3	C1-C2-C3-C4 44°; C4-C5-C6-O7 153°; C5-C6-O7-H17 -49°	2.00
4	C1-C2-C3-C4 -18°; C4-C5-C6-O7 152°; C5-C6-O7-H17 175°	3.18
5	C1-C2-C3-C4 31°; C4-C5-C6-O7 36°; C5-C6-O7-H17 76°	7.20

COC[C@@H]1C(=O)N[C@@H]1c1ccco1

conformer	shape	ΔE (kJ/mol)
1	C1-O2-C3-C4 -173°; O2-C3-C4-C5 172°; N7-C8-C9-C10 -21°	0.00
2	C1-O2-C3-C4 -175°; O2-C3-C4-C5 176°; N7-C8-C9-C10 148°	2.19
3	C1-O2-C3-C4 -174°; O2-C3-C4-C5 170°; N7-C8-C9-C10 135°	2.22
4	C1-O2-C3-C4 74°; O2-C3-C4-C5 -92°; N7-C8-C9-C10 -12°	6.28

CON1C[C@@H](C=O)CC1=O

conformer	shape	ΔE (kJ/mol)
1	C1-O2-N3-C4 -124°; C4-C5-C6-O7 -11°	0.00
2	C1-O2-N3-C4 -134°; C4-C5-C6-O7 130°	0.81
3	C1-O2-N3-C4 132°; C4-C5-C6-O7 118°	3.07
4	C1-O2-N3-C4 -93°; C4-C5-C6-O7 1°	5.78
5	C1-O2-N3-C4 97°; C4-C5-C6-O7 -11°	6.26

C=C[C@@H](N/C=C\c1cccs1)C(N)=O

conformer	shape	ΔE (kJ/mol)
1	C1-C2-C3-N4 10°; C2-C3-N4-C5 -86°; C3-N4-C5-C6 152°; C5-C6-C7-C8 28°; C2-C3-C12-N13 -140°	0.00
2	C1-C2-C3-N4 127°; C2-C3-N4-C5 -72°; C3-N4-C5-C6 -162°; C5-C6-C7-C8 -19°; C2-C3-C12-N13 40°	0.07
3	C1-C2-C3-N4 12°; C2-C3-N4-C5 -160°; C3-N4-C5-C6 -157°; C5-C6-C7-C8 -178°; C2-C3-C12-N13 -124°	1.62
4	C1-C2-C3-N4 -7°; C2-C3-N4-C5 -165°; C3-N4-C5-C6 155°; C5-C6-C7-C8 29°; C2-C3-C12-N13 -102°	2.51
5	C1-C2-C3-N4 126°; C2-C3-N4-C5 -74°; C3-N4-C5-C6 -155°; C5-C6-C7-C8 23°; C2-C3-C12-N13 41°; hydrogen bond N4-H···O14 2.11 Å	3.78